Computed reaction energies (gas phase, 298.15 K, ±4 kJ/mol)

{"reaction": "C#CCNC(=O)c1cccc(C(C)=O)c1 + O → C#CCNC(=O)c1cccc(C(C)(O)O)c1", "type": "hydration of the carbonyl group", "reaction_enthalpy_kj_per_mol": -13.7, "gibbs_energy_of_reaction_kj_per_mol": 36.4}
{"reaction": "C#CCNC(=O)c1cccc(C(C)=O)c1 + ClCl → C#CCNC(=O)c1cccc(C(=O)CCl)c1 + Cl", "type": "chlorination of a saturated carbon", "reaction_enthalpy_kj_per_mol": -99.9, "gibbs_energy_of_reaction_kj_per_mol": -95.8}
{"reaction": "C#CCNC(=O)c1cccc(C(C)=O)c1 + CN → C#CCNC(=O)c1cccc(C(C)=NC)c1 + O", "type": "imine formation with methylamine", "reaction_enthalpy_kj_per_mol": -0.7, "gibbs_energy_of_reaction_kj_per_mol": 4.6}
{"reaction": "C#CCNC(=O)c1cccc(C(C)=O)c1 + [H][H] → C=CCNC(=O)c1cccc(C(C)=O)c1", "type": "hydrogenation of the C#C bond to C=C", "reaction_enthalpy_kj_per_mol": -176.7, "gibbs_energy_of_reaction_kj_per_mol": -138.1}